# Reaction enthalpies from bond strengths, calculated (isolated molecules, 298.15 K, bond dissociation enthalpies in kcal/mol, from a machine-learned potential, ±0.5 kcal/mol)

CSCSSCBr + [H][H] (hydrogen) -> SCBr + CSCS
Broken: S-S in CSCSSCBr 66.9, H-H in [H][H] (hydrogen) 104.1
Formed: S-H in SCBr 87.4, S-H in CSCS 86.5
ΔH = 171.0 - 173.9 = -2.9 kcal/mol

COCC(O)COS(C)(=O)=O + Cl (hydrogen chloride) -> CS(=O)(=O)OCC(O)CCl + CO (methanol)
Broken: C-O in COCC(O)COS(C)(=O)=O 86.8, Cl-H in Cl (hydrogen chloride) 103.0
Formed: C-Cl in CS(=O)(=O)OCC(O)CCl 85.6, O-H in CO (methanol) 104.7
ΔH = 189.8 - 190.3 = -0.5 kcal/mol